# Acidities (computed, gas phase, 298.15 K, machine-learned potential, ±0.5 kcal/mol)

## CP(C)CC(=O)C(O)C(=O)O

ion formed	atom	deprotonation enthalpy (kcal/mol)
CP(C)CC(=O)C(O)C(=O)[O-]	O	328.2
CP(C)CC(=O)[C-](O)C(=O)O	C	329.3
CP(C)[CH-]C(=O)C(O)C(=O)O	C	336.5

## CC(=O)CC(=O)OCCCO

ion formed	atom	deprotonation enthalpy (kcal/mol)
CC(=O)[CH-]C(=O)OCCCO	C	341.9
[CH2-]C(=O)CC(=O)OCCCO	C	349.1
CC(=O)CC(=O)OCCC[O-]	O	362.5

## CC(C)(CO)n1nnnc1C#N

ion formed	atom	deprotonation enthalpy (kcal/mol)
CC(C)(C[O-])n1nnnc1C#N	O	350.6

## CC(=O)OC1CCCCC1N

ion formed	atom	deprotonation enthalpy (kcal/mol)
[CH2-]C(=O)OC1CCCCC1N	C	367.4
CC(=O)OC1CCCCC1[NH-]	N	390.1

## N#Cc1cccnc1OO

ion formed	atom	deprotonation enthalpy (kcal/mol)
N#Cc1cccnc1O[O-]	O	344.8